# Bonds broken and formed, computed (isolated molecules, 298.15 K, bond dissociation enthalpies in kJ/mol, ±2 kJ/mol)

C1Nc2nn[nH]c21 + chloromethane, CCl -> methane, C + ClC1Nc2nn[nH]c21; broken H-C in C1Nc2nn[nH]c21 398, C-Cl in chloromethane, CCl 350; formed H-C in methane, C 438, C-Cl in ClC1Nc2nn[nH]c21 331; ΔH 748 - 769 = -21 kJ/mol

CC(=O)C(=O)CO + water, O -> CC(=O)C(=O)C(O)O + hydrogen, [H][H]; broken C-H in CC(=O)C(=O)CO 325, O-H in water, O 496; formed C-O in CC(=O)C(=O)C(O)O 324, H-H in hydrogen, [H][H] 435; ΔH 821 - 759 = 62 kJ/mol

CN(CC(F)(F)F)N=O + ammonia, N -> NF + CN(CC(F)F)N=O; broken F-C in CN(CC(F)(F)F)N=O 534, N-H in ammonia, N 449; formed F-N in NF 292, C-H in CN(CC(F)F)N=O 433; ΔH 983 - 725 = 258 kJ/mol